Conformers, computed (gas phase, atoms numbered as in the SMILES, hydrogens last, machine-learned potential, ±0.004 eV)

CO[C@@H]1C[C@H]([C@@H](CC[C@H]2CCSC2)[Si](C)(C)C)N[C@@H]1O:

conformer: shape, energy above the lowest (eV)
1: C1-O2-C3-C4 -69°; C4-C5-C6-C7 53°; C5-C6-C7-C8 61°; C6-C7-C8-C9 -179°; C7-C8-C9-C10 178°; hydrogen bond O20-H···O2 2.18 Å, 0.000
2: C1-O2-C3-C4 -151°; C4-C5-C6-C7 158°; C5-C6-C7-C8 -75°; C6-C7-C8-C9 -178°; C7-C8-C9-C10 179°, 0.002
3: C1-O2-C3-C4 -169°; C4-C5-C6-C7 61°; C5-C6-C7-C8 -139°; C6-C7-C8-C9 -174°; C7-C8-C9-C10 -180°; hydrogen bond O20-H···O2 2.09 Å, 0.009
4: C1-O2-C3-C4 -69°; C4-C5-C6-C7 61°; C5-C6-C7-C8 -140°; C6-C7-C8-C9 -175°; C7-C8-C9-C10 180°; hydrogen bond O20-H···O2 2.15 Å, 0.014
5: C1-O2-C3-C4 -169°; C4-C5-C6-C7 55°; C5-C6-C7-C8 60°; C6-C7-C8-C9 175°; C7-C8-C9-C10 -61°; hydrogen bond O20-H···O2 2.12 Å, 0.059

CO[C@@H]1C[C@@H](C(F)(F)F)CCCO1:

1: C1-O2-C3-C4 -172°; C4-C5-C6-F7 68°, 0.000
2: C1-O2-C3-C4 -174°; C4-C5-C6-F7 -59°, 0.020
3: C1-O2-C3-C4 -168°; C4-C5-C6-F7 -51°, 0.046
4: C1-O2-C3-C4 -174°; C4-C5-C6-F7 -62°, 0.110
5: C1-O2-C3-C4 -173°; C4-C5-C6-F7 -55°, 0.129

CO[C@@H]1C[C@@H](C(F)F)C[C@H](CO)N1CCO:

1: C1-O2-C3-C4 -164°; C4-C5-C6-F7 -180°; C9-C10-C11-O12 175°; C10-C11-O12-H30 45°; C10-N13-C14-C15 -74°; O2 on C3 axial; C6 on C5 equatorial; C11 on C10 axial; C14 on N13 axial; hydrogen bond O12-H···N13 2.30 Å; hydrogen bond O12-H···O16 2.21 Å, 0.000
2: C1-O2-C3-C4 -79°; C4-C5-C6-F7 -178°; C9-C10-C11-O12 66°; C10-C11-O12-H30 71°; C10-N13-C14-C15 145°; O2 on C3 axial; C6 on C5 equatorial; C11 on C10 axial; C14 on N13 equatorial; hydrogen bond O16-H···N13 2.23 Å, 0.002
3: C1-O2-C3-C4 -168°; C4-C5-C6-F7 -60°; C9-C10-C11-O12 172°; C10-C11-O12-H30 34°; C10-N13-C14-C15 -128°; O2 on C3 axial; C6 on C5 equatorial; C11 on C10 axial; C14 on N13 axial; hydrogen bond O12-H···O16 2.14 Å, 0.060
4: C1-O2-C3-C4 -166°; C4-C5-C6-F7 67°; C9-C10-C11-O12 -177°; C10-C11-O12-H30 14°; C10-N13-C14-C15 109°; O2 on C3 equatorial; C6 on C5 axial; C11 on C10 equatorial; C14 on N13 axial; hydrogen bond O12-H···N13 2.14 Å; hydrogen bond O16-H···O12 1.92 Å, 0.091
5: C1-O2-C3-C4 -81°; C4-C5-C6-F7 -177°; C9-C10-C11-O12 70°; C10-C11-O12-H30 -172°; C10-N13-C14-C15 162°; O2 on C3 axial; C6 on C5 equatorial; C11 on C10 axial; C14 on N13 equatorial, 0.099

CO[C@@H]1C[C@H](C(F)F)C[C@H](CO)N1CCO:

1: C1-O2-C3-C4 54°; C4-C5-C6-F7 61°; C9-C10-C11-O12 -64°; C10-C11-O12-H30 -75°; C10-N13-C14-C15 -125°; O2 on C3 equatorial; C6 on C5 equatorial; C11 on C10 equatorial; C14 on N13 equatorial; hydrogen bond O12-H···O16 1.99 Å, 0.000
2: C1-O2-C3-C4 -78°; C4-C5-C6-F7 -66°; C9-C10-C11-O12 -61°; C10-C11-O12-H30 -30°; C10-N13-C14-C15 68°; hydrogen bond O12-H···O2 1.84 Å; hydrogen bond O16-H···N13 2.21 Å, 0.046
3: C1-O2-C3-C4 -90°; C4-C5-C6-F7 178°; C9-C10-C11-O12 61°; C10-C11-O12-H30 178°; C10-N13-C14-C15 -115°; O2 on C3 equatorial; C6 on C5 equatorial; C11 on C10 equatorial; C14 on N13 equatorial; hydrogen bond O16-H···O2 1.98 Å, 0.078
4: C1-O2-C3-C4 -168°; C4-C5-C6-F7 178°; C9-C10-C11-O12 -67°; C10-C11-O12-H30 -39°; C10-N13-C14-C15 -147°; hydrogen bond O12-H···N13 2.21 Å, 0.097
5: C1-O2-C3-C4 -83°; C4-C5-C6-F7 177°; C9-C10-C11-O12 174°; C10-C11-O12-H30 64°; C10-N13-C14-C15 125°; O2 on C3 equatorial; C6 on C5 equatorial; C11 on C10 equatorial; C14 on N13 axial; hydrogen bond O12-H···O16 1.97 Å, 0.115

CO[C@@H]1C[C@@H](C(F)F)C[C@@H]2CSC[C@@H]2[C@@]1(Br)C(F)(F)F:

1: C1-O2-C3-C4 -83°; C4-C5-C6-F7 -54°; C14-C15-C17-F18 -64°, 0.000
2: C1-O2-C3-C4 -83°; C4-C5-C6-F7 -172°; C14-C15-C17-F18 174°, 0.021
3: C1-O2-C3-C4 -91°; C4-C5-C6-F7 53°; C14-C15-C17-F18 -45°, 0.133
4: C1-O2-C3-C4 -94°; C4-C5-C6-F7 60°; C14-C15-C17-F18 -62°, 0.246

CO[C@@H]1C[C@@H](C(F)F)C[C@@H]2CSC[C@@H]2[C@]1(Br)C(F)(F)F:

1: C1-O2-C3-C4 -72°; C4-C5-C6-F7 56°; C14-C15-C17-F18 178°, 0.000
2: C1-O2-C3-C4 -86°; C4-C5-C6-F7 -180°; C14-C15-C17-F18 58°, 0.052
3: C1-O2-C3-C4 -98°; C4-C5-C6-F7 -176°; C14-C15-C17-F18 -67°, 0.066
4: C1-O2-C3-C4 -99°; C4-C5-C6-F7 62°; C14-C15-C17-F18 -58°, 0.245